Reaction energies (calculated, gas phase, 298.15 K, ±0.9 kcal/mol)

reaction	type	heat of reaction (kcal/mol)
CNC(=O)C(Cl)CN(C)C + C ⇌ CN(C)CCCl + CNC(C)=O	exchange of groups with methane	3.8
CNC(=O)C(F)CC(C)=O + CO ⇌ CNC(=O)C(F)CC(C)(O)OC	addition of methanol to the carbonyl group	-11.9
CNC(=O)CCC1CC1 + [H][H] ⇌ CNC(=O)CCC(C)C	opening of the three-membered ring with hydrogen	-36.9
COC(=O)C(CCO)C(=O)NCS(C)(=O)=O + C ⇌ CC(CCO)C(=O)NCS(C)(=O)=O + COC=O	exchange of groups with methane	7.8
COC(=O)CC(C(=O)O)C(=O)NCCO + ClCl ⇌ COC(=O)CC(C(=O)O)C(=O)NC(Cl)CO + Cl	chlorination of a saturated carbon	-29.8
COC(=O)CC(NC(C)=O)C(=O)NCS + C ⇌ COC(=O)CC(C)NC(C)=O + O=CNCS	exchange of groups with methane	11.6
COC(=O)CNC(=O)C(CBr)NC(C)=O + ClCl ⇌ COC(=O)CNC(=O)C(Cl)(CBr)NC(C)=O + Cl	chlorination of a saturated carbon	-27.7
COC(=O)CNC(=O)C(CC(C)(C)C)C1CC1 + [H][H] ⇌ COC(=O)CNC(=O)C(CC(C)(C)C)C(C)C	opening of the three-membered ring with hydrogen	-36.4
COC(=O)CNC(=O)C(CC(C)=O)C(=O)O + CO ⇌ COC(=O)CNC(=O)C(CC(C)(O)OC)C(=O)O	addition of methanol to the carbonyl group	-7.8
COC(=O)CNC(=O)C(CC(F)(F)F)SC + C ⇌ CC(F)(F)F + COC(=O)CNC(=O)C(C)SC	exchange of groups with methane	0.4
COC(=O)CNC(=O)C(CO)C(F)(F)F ⇌ COC(=O)CNC(=O)C(C=O)C(F)(F)F + [H][H]	loss of hydrogen from the alcohol	24.3
COC(=O)CNC(=O)C(CSC)C(C)C + ClCl ⇌ CSCC(C(=O)NCC(=O)OCCl)C(C)C + Cl	chlorination of a saturated carbon	-26.7